Computed conformers (isolated molecules, atoms numbered as in the SMILES, hydrogens last, from a machine-learned potential, ±0.1 kcal/mol)

CO[C@@H]1NC[C@@]1(CO)C(=O)N[C@H]1N[C@@H]2CSS[C@@H]2[C@@H]1B(O)O:

conformer: shape, energy above the lowest (kcal/mol)
- 1: C1-O2-C3-N4 -172°; C5-C6-C7-O8 70°; C6-C7-O8-H32 -172°; C5-C6-C9-O10 69°; C6-C9-N11-C12 -173°; hydrogen bond N11-H···O8 1.95 Å; hydrogen bond N13-H···O10 2.14 Å, 0.00
- 2: C1-O2-C3-N4 -79°; C5-C6-C7-O8 74°; C6-C7-O8-H32 -175°; C5-C6-C9-O10 -17°; C6-C9-N11-C12 -174°; hydrogen bond O21-H···O10 1.75 Å, 0.78
- 3: C1-O2-C3-N4 -78°; C5-C6-C7-O8 -46°; C6-C7-O8-H32 -70°; C5-C6-C9-O10 -18°; C6-C9-N11-C12 -163°; hydrogen bond O8-H···O2 2.09 Å, 2.74
- 4: C1-O2-C3-N4 -168°; C5-C6-C7-O8 -180°; C6-C7-O8-H32 -84°; C5-C6-C9-O10 -52°; C6-C9-N11-C12 170°; hydrogen bond O8-H···O21 1.97 Å, 4.60
- 5: C1-O2-C3-N4 -83°; C5-C6-C7-O8 179°; C6-C7-O8-H32 60°; C5-C6-C9-O10 116°; C6-C9-N11-C12 18°; hydrogen bond O22-H···O8 2.12 Å, 5.64

CO[C@@H]1NC[C@@]1(CO)C(=O)N[C@H]1N[C@@H]2CSS[C@@H]2[C@H]1B(O)O:

- 1: C1-O2-C3-N4 -67°; C5-C6-C7-O8 -164°; C6-C7-O8-H32 63°; C5-C6-C9-O10 25°; C6-C9-N11-C12 -170°; hydrogen bond O8-H···O2 2.01 Å; hydrogen bond N11-H···O8 1.93 Å; hydrogen bond O21-H···O10 1.81 Å, 0.00
- 2: C1-O2-C3-N4 -167°; C5-C6-C7-O8 61°; C6-C7-O8-H32 70°; C5-C6-C9-O10 -33°; C6-C9-N11-C12 178°; hydrogen bond O8-H···O21 2.20 Å; hydrogen bond O21-H···O10 1.79 Å, 5.91
- 3: C1-O2-C3-N4 -81°; C5-C6-C7-O8 -172°; C6-C7-O8-H32 -141°; C5-C6-C9-O10 -37°; C6-C9-N11-C12 164°; hydrogen bond O22-H···O10 1.97 Å, 8.63
- 4: C1-O2-C3-N4 -73°; C5-C6-C7-O8 100°; C6-C7-O8-H32 96°; C5-C6-C9-O10 -9°; C6-C9-N11-C12 4°; hydrogen bond O8-H···N13 2.09 Å; hydrogen bond N11-H···O22 2.28 Å, 14.16
- 5: C1-O2-C3-N4 -83°; C5-C6-C7-O8 -167°; C6-C7-O8-H32 63°; C5-C6-C9-O10 125°; C6-C9-N11-C12 167°, 16.13

CN(C)CNC(=O)OCS:

- 1: C1-N2-C4-N5 -63°; N2-C4-N5-C6 98°; C4-N5-C6-O7 1°; N5-C6-O8-C9 -176°; C6-O8-C9-S10 77°, 0.00
- 2: C1-N2-C4-N5 169°; N2-C4-N5-C6 104°; C4-N5-C6-O7 11°; N5-C6-O8-C9 177°; C6-O8-C9-S10 -77°, 0.30
- 3: C1-N2-C4-N5 -63°; N2-C4-N5-C6 -96°; C4-N5-C6-O7 -4°; N5-C6-O8-C9 173°; C6-O8-C9-S10 -80°, 1.19
- 4: C1-N2-C4-N5 -64°; N2-C4-N5-C6 92°; C4-N5-C6-O7 -170°; N5-C6-O8-C9 -177°; C6-O8-C9-S10 77°, 1.21
- 5: C1-N2-C4-N5 -64°; N2-C4-N5-C6 96°; C4-N5-C6-O7 -176°; N5-C6-O8-C9 176°; C6-O8-C9-S10 -78°, 1.55

CN(/C=C/[SiH3])CC(=O)O:

- 1: C1-N2-C3-C4 158°; C1-N2-C6-C7 -79°; N2-C6-C7-O8 16°; C6-C7-O9-H20 -178°, 0.00
- 2: C1-N2-C3-C4 8°; C1-N2-C6-C7 69°; N2-C6-C7-O8 2°; C6-C7-O9-H20 -179°, 0.01
- 3: C1-N2-C3-C4 -160°; C1-N2-C6-C7 88°; N2-C6-C7-O8 149°; C6-C7-O9-H20 -180°, 0.60
- 4: C1-N2-C3-C4 -7°; C1-N2-C6-C7 -71°; N2-C6-C7-O8 173°; C6-C7-O9-H20 -179°, 0.88

N#CC[C@@H](CN)CCCO:

- 1: C2-C3-C4-C5 62°; C3-C4-C5-N6 -146°; C4-C5-N6-H16 -168°; C3-C4-C7-C8 -176°; C4-C7-C8-C9 -71°; hydrogen bond O10-H···N6 1.96 Å, 0.00
- 2: C2-C3-C4-C5 -65°; C3-C4-C5-N6 -59°; C4-C5-N6-H16 -77°; C3-C4-C7-C8 171°; C4-C7-C8-C9 -172°, 0.77
- 3: C2-C3-C4-C5 64°; C3-C4-C5-N6 65°; C4-C5-N6-H16 -161°; C3-C4-C7-C8 179°; C4-C7-C8-C9 -177°, 0.93
- 4: C2-C3-C4-C5 -57°; C3-C4-C5-N6 -52°; C4-C5-N6-H16 -159°; C3-C4-C7-C8 176°; C4-C7-C8-C9 -171°, 1.37
- 5: C2-C3-C4-C5 161°; C3-C4-C5-N6 -174°; C4-C5-N6-H16 -175°; C3-C4-C7-C8 66°; C4-C7-C8-C9 67°, 1.48

CNC(=O)CC=O:

- 1: C1-N2-C3-O4 0°; N2-C3-C5-C6 0°; C3-C5-C6-O7 1°; hydrogen bond N2-H···O7 1.96 Å, 0.00
- 2: C1-N2-C3-O4 -1°; N2-C3-C5-C6 -125°; C3-C5-C6-O7 138°, 1.43
- 3: C1-N2-C3-O4 175°; N2-C3-C5-C6 172°; C3-C5-C6-O7 -135°, 4.57
- 4: C1-N2-C3-O4 167°; N2-C3-C5-C6 78°; C3-C5-C6-O7 -11°, 4.69

14
CNC(=O)CC=O conformer 1, 0.00 kcal/mol
C 0.141 -1.266 1.881
N -0.076 -0.647 0.591
C 0.434 0.569 0.333
O 1.098 1.202 1.140
C 0.162 1.171 -1.037
C -0.641 0.442 -2.075
O -1.155 -0.647 -1.957
H -0.266 -2.272 1.856
H 1.205 -1.311 2.104
H -0.345 -0.699 2.673
H -0.622 -1.095 -0.127
H -0.318 2.140 -0.875
H 1.129 1.419 -1.482
H -0.749 0.994 -3.024

14
CNC(=O)CC=O conformer 2, 1.43 kcal/mol
C 0.972 2.085 0.512
N 0.345 1.032 -0.260
C 0.364 -0.257 0.149
O 0.922 -0.630 1.167
C -0.371 -1.239 -0.740
C -1.401 -1.993 0.069
O -2.514 -2.223 -0.334
H 1.436 2.806 -0.156
H 0.253 2.596 1.150
H 1.731 1.630 1.140
H -0.191 1.269 -1.074
H -0.854 -0.787 -1.603
H 0.370 -1.965 -1.082
H -1.063 -2.323 1.063

14
CNC(=O)CC=O conformer 3, 4.57 kcal/mol
C -1.742 0.946 0.342
N -0.510 1.318 -0.322
C 0.589 0.537 -0.468
O 1.557 0.896 -1.115
C 0.548 -0.805 0.237
C 1.722 -1.669 -0.154
O 1.602 -2.837 -0.430
H -1.543 0.531 1.327
H -2.343 1.840 0.475
H -2.323 0.223 -0.232
H -0.480 2.174 -0.849
H 0.597 -0.632 1.317
H -0.375 -1.346 0.034
H 2.702 -1.174 -0.161

14
CNC(=O)CC=O conformer 4, 4.69 kcal/mol
C -1.591 0.394 0.505
N -0.628 1.232 -0.181
C 0.656 0.913 -0.484
O 1.322 1.579 -1.255
C 1.260 -0.291 0.210
C 0.815 -1.611 -0.366
O -0.078 -1.742 -1.164
H -2.008 -0.373 -0.146
H -1.127 -0.092 1.360
H -2.392 1.023 0.882
H -0.985 1.982 -0.749
H 2.342 -0.218 0.105
H 1.041 -0.307 1.281
H 1.374 -2.489 0.003